**Calculated electron affinities of radicals (gas phase, 298.15 K, from a machine-learned potential, ±0.5 kcal/mol)**

{"radical": "[C]#CCCN=O", "anion": "[C-]#CCCN=O", "electron_affinity_kcal_per_mol": 73.3}
{"radical": "[C]#CCCC(N=O)P(C)C", "anion": "[C-]#CCCC(N=O)P(C)C", "electron_affinity_kcal_per_mol": 73.9}
{"radical": "[C]#CCCC(CC=C)N=O", "anion": "[C-]#CCCC(CC=C)N=O", "electron_affinity_kcal_per_mol": 74.4}
{"radical": "[C]#CCC(N=O)c1ccc(OC)cc1", "anion": "[C-]#CCC(N=O)c1ccc(OC)cc1", "electron_affinity_kcal_per_mol": 74.9}
{"radical": "[C]#CCC(CC1CCC1)N=O", "anion": "[C-]#CCC(CC1CCC1)N=O", "electron_affinity_kcal_per_mol": 75.7}
{"radical": "[C]#CCC(Cc1cccs1)N=O", "anion": "[C-]#CCC(Cc1cccs1)N=O", "electron_affinity_kcal_per_mol": 78.1}